Distorted molecules, calculated positions (Å), relaxed positions (Å), forces (eV/Å, ±0.009) and work on the way back, half of force times distance (eV). Atoms in the order of the SMILES, hydrogens last

## Nc1ccc(CC(=C=O)CCO)cc1

atom x y z x0 y0 z0 Fx Fy Fz work
N1 1.089 -1.825 3.597 1.059 -1.808 3.591 -0.194 0.027 -0.296 0.004
C2 0.884 -0.976 2.476 0.871 -0.967 2.493 -0.541 -0.662 1.900 0.017
C3 0.015 0.099 2.583 0.002 0.121 2.569 -0.852 1.669 -0.359 0.026
C4 -0.135 1.008 1.514 -0.143 0.985 1.490 0.910 -1.557 -0.271 0.018
C5 0.571 0.800 0.307 0.568 0.794 0.308 -0.434 -0.040 0.855 0.001
C6 0.365 1.732 -0.860 0.400 1.721 -0.875 2.195 -1.781 -1.454 0.059
C7 -0.002 0.996 -2.188 -0.020 1.016 -2.147 -2.149 0.790 2.417 0.077
C8 0.896 0.726 -3.055 0.891 0.739 -3.051 3.138 -0.638 -3.026 -0.018
O9 1.731 0.513 -3.884 1.706 0.506 -3.853 -1.600 0.318 1.637 0.044
C10 -1.456 0.577 -2.434 -1.455 0.609 -2.395 0.070 1.632 1.697 0.059
C11 -2.015 -0.338 -1.344 -2.015 -0.342 -1.341 0.371 -0.677 -0.630 0.000
O12 -1.291 -1.573 -1.253 -1.296 -1.554 -1.256 -0.220 0.588 0.124 0.006
C13 1.451 -0.283 0.243 1.445 -0.290 0.245 -0.444 -0.168 0.636 0.003
C14 1.583 -1.184 1.327 1.598 -1.159 1.316 0.422 1.266 -1.971 0.030
H15 1.357 -2.762 3.337 1.376 -2.733 3.352 0.108 0.086 -0.081 0.002
H16 0.285 -1.894 4.206 0.278 -1.843 4.224 0.034 0.201 -0.071 0.004
H17 -0.574 0.318 3.488 -0.566 0.290 3.475 0.489 -0.447 -0.358 0.011
H18 -0.822 1.820 1.576 -0.829 1.818 1.569 -0.376 0.453 0.195 0.000
H19 -0.313 2.478 -0.621 -0.349 2.479 -0.635 -1.601 1.252 0.269 0.028
H20 1.316 2.251 -1.048 1.335 2.257 -1.050 -0.148 -0.037 0.037 -0.002
H21 -2.077 1.521 -2.411 -2.083 1.506 -2.414 0.496 -0.864 -0.236 0.005
H22 -1.543 0.118 -3.378 -1.537 0.132 -3.372 -0.207 -0.547 -1.131 -0.008
H23 -3.042 -0.579 -1.604 -3.034 -0.610 -1.618 -0.038 -0.256 -0.106 0.005
H24 -2.068 0.157 -0.388 -2.055 0.154 -0.368 0.240 0.281 0.438 0.006
H25 -0.443 -1.378 -0.829 -0.450 -1.359 -0.840 -0.277 -0.015 -0.116 0.001
H26 1.997 -0.421 -0.675 2.015 -0.466 -0.660 0.233 -0.258 -0.082 0.007
H27 2.290 -1.973 1.252 2.287 -1.991 1.243 0.379 -0.618 -0.015 0.005

Sum of the work: 0.390 eV. Energy above the relaxed shape: 0.391 eV

## CC(=O)/C=C/C=N/[Si](C)(C)C

atom x y z x0 y0 z0 Fx Fy Fz work
C1 -3.022 -4.248 -1.068 -2.919 -4.246 -1.144 3.294 -0.655 -3.199 0.291
C2 -2.894 -2.713 -0.868 -2.937 -2.761 -0.903 2.707 -3.638 0.425 0.022
O3 -3.829 -2.004 -0.981 -3.960 -2.110 -0.956 -1.097 1.585 -0.051 -0.013
C4 -1.400 -2.234 -0.583 -1.626 -2.128 -0.593 -15.802 10.003 0.765 2.312
C5 -1.420 -0.872 -0.325 -1.518 -0.813 -0.359 -1.181 -4.333 -1.978 -0.036
C6 -0.214 -0.274 -0.230 -0.235 -0.180 -0.056 5.526 2.608 3.093 0.334
N7 -0.123 0.966 0.043 -0.135 1.070 0.155 0.250 2.855 0.434 0.171
Si8 1.323 1.954 0.620 1.367 1.894 0.517 -2.313 0.290 -3.059 0.098
C9 0.851 2.879 2.219 1.131 2.713 2.170 28.238 -31.682 3.029 6.509
C10 2.758 0.832 0.531 2.818 0.718 0.580 -1.805 -5.491 1.075 0.285
C11 1.674 3.166 -0.988 1.613 3.152 -0.830 0.911 0.326 6.846 0.511
H12 -3.937 -4.774 -1.395 -3.921 -4.597 -1.369 0.249 1.174 -0.253 0.103
H13 -1.986 -4.432 -2.035 -2.248 -4.480 -1.971 -3.276 0.402 2.409 0.497
H14 -2.597 -4.933 -0.353 -2.534 -4.759 -0.261 0.396 0.449 0.921 0.094
H15 -0.662 -2.692 -0.622 -0.748 -2.764 -0.560 11.721 -7.838 -0.635 -0.242
H16 -2.245 -0.202 -0.374 -2.397 -0.180 -0.392 -0.869 -0.154 0.101 0.063
H17 0.758 -0.753 0.052 0.625 -0.865 -0.028 -0.858 -1.218 -1.062 0.168
H18 2.132 3.132 2.384 2.009 3.299 2.445 -3.628 0.286 -0.223 0.240
H19 0.906 1.937 3.053 0.961 1.974 2.953 -1.222 3.038 -1.967 0.121
H20 0.388 3.455 2.169 0.269 3.381 2.147 -22.405 27.691 -1.407 0.324
H21 2.838 0.301 -0.529 2.962 0.201 -0.371 -0.164 1.158 2.378 0.120
H22 2.715 -0.133 1.476 2.695 -0.035 1.359 -0.245 2.485 -2.927 0.295
H23 3.639 1.222 0.835 3.738 1.266 0.796 3.048 1.533 0.400 0.177
H24 1.717 2.567 -1.767 1.705 2.669 -1.803 0.514 -2.449 -3.821 -0.059
H25 0.846 3.766 -0.924 0.767 3.838 -0.874 -1.998 1.716 -0.533 0.127
H26 2.556 3.726 -0.660 2.517 3.738 -0.658 0.013 -0.145 -0.762 -0.002

Sum of the work: 12.509 eV. Energy above the relaxed shape: 11.302 eV